Conformers of C=CC/C=C\c1ccc(N)cc1, computed (isolated molecules, atoms numbered as in the SMILES, hydrogens last, ±0.4 kJ/mol)

{"conformer": "1", "shape": "C1-C2-C3-C4 10°; C2-C3-C4-C5 -104°; C4-C5-C6-C7 36°; C8-C9-N10-H22 -27°", "relative_energy_kj_per_mol": 0.00}
{"conformer": "2", "shape": "C1-C2-C3-C4 130°; C2-C3-C4-C5 -107°; C4-C5-C6-C7 -143°; C8-C9-N10-H22 -156°", "relative_energy_kj_per_mol": 3.08}
{"conformer": "3", "shape": "C1-C2-C3-C4 118°; C2-C3-C4-C5 108°; C4-C5-C6-C7 142°; C8-C9-N10-H22 27°", "relative_energy_kj_per_mol": 3.33}